Computed acidities (gas phase, 298.15 K, ±2 kJ/mol):

**CC(C)(C)CC(=O)CP(=O)(O)O**

| ion formed | atom | deprotonation enthalpy (kJ/mol) |
| --- | --- | --- |
| CC(C)(C)CC(=O)CP(=O)([O-])O | O | 1363.5 |

**COC(C)(O)c1ccc(N)cc1**

| ion formed | atom | deprotonation enthalpy (kJ/mol) |
| --- | --- | --- |
| COC(C)([O-])c1ccc(N)cc1 | O | 1508.0 |
| COC(C)(O)c1ccc([NH-])cc1 | N | 1515.8 |

**CC(=O)C1CCC(C(N)=O)C1**

| ion formed | atom | deprotonation enthalpy (kJ/mol) |
| --- | --- | --- |
| [CH2-]C(=O)C1CCC(C(N)=O)C1 | C | 1467.0 |
| CC(=O)[C-]1CCC(C(N)=O)C1 | C | 1487.7 |
| CC(=O)C1CCC(C([NH-])=O)C1 | N | 1491.6 |
| CC(=O)C1CC[C-](C(N)=O)C1 | C | 1545.0 |

**NC(=O)c1ccnc(Br)c1**

| ion formed | atom | deprotonation enthalpy (kJ/mol) |
| --- | --- | --- |
| [NH-]C(=O)c1ccnc(Br)c1 | N | 1433.0 |

**CC(=O)C(=O)CC(=O)c1ccc(C)cc1**

| ion formed | atom | deprotonation enthalpy (kJ/mol) |
| --- | --- | --- |
| CC(=O)C(=O)[CH-]C(=O)c1ccc(C)cc1 | C | 1392.7 |
| [CH2-]C(=O)C(=O)CC(=O)c1ccc(C)cc1 | C | 1452.7 |